**Conformers of CCOCSC[C@]1(C)C[C@]1(Br)[C@@H](C)c1onnc1O, calculated (isolated molecules, atoms numbered as in the SMILES, hydrogens last, machine-learned potential, ±0.4 kJ/mol)**

| conformer | shape | energy above the lowest (kJ/mol) |
| --- | --- | --- |
| 1 | C1-C2-O3-C4 -180°; C2-O3-C4-S5 177°; O3-C4-S5-C6 73°; C4-S5-C6-C7 174°; S5-C6-C7-C8 -55°; hydrogen bond O19-H···O3 1.77 Å | 0.0 |
| 2 | C1-C2-O3-C4 180°; C2-O3-C4-S5 -73°; O3-C4-S5-C6 -89°; C4-S5-C6-C7 -74°; S5-C6-C7-C8 -26°; hydrogen bond O19-H···O3 1.74 Å | 5.0 |
| 3 | C1-C2-O3-C4 180°; C2-O3-C4-S5 79°; O3-C4-S5-C6 73°; C4-S5-C6-C7 -73°; S5-C6-C7-C8 -36° | 12.1 |
| 4 | C1-C2-O3-C4 -179°; C2-O3-C4-S5 74°; O3-C4-S5-C6 65°; C4-S5-C6-C7 -165°; S5-C6-C7-C8 151° | 15.9 |
| 5 | C1-C2-O3-C4 83°; C2-O3-C4-S5 83°; O3-C4-S5-C6 70°; C4-S5-C6-C7 -72°; S5-C6-C7-C8 -37° | 18.6 |